Conformers, computed (isolated molecules, atoms numbered as in the SMILES, hydrogens last, machine-learned potential, ±0.4 kJ/mol):

**CC(=O)N/C=C/C=C\C=C/c1ccncc1**

conformer  shape                                                                                           relative energy (kJ/mol)
1          C1-C2-N4-C5 -176°; C2-N4-C5-C6 179°; C5-C6-C7-C8 179°; C7-C8-C9-C10 174°; C9-C10-C11-C12 143°   0.0
2          C1-C2-N4-C5 0°; C2-N4-C5-C6 180°; C5-C6-C7-C8 179°; C7-C8-C9-C10 173°; C9-C10-C11-C12 -37°      5.3
3          C1-C2-N4-C5 177°; C2-N4-C5-C6 2°; C5-C6-C7-C8 179°; C7-C8-C9-C10 175°; C9-C10-C11-C12 -40°      5.8
4          C1-C2-N4-C5 179°; C2-N4-C5-C6 -179°; C5-C6-C7-C8 -171°; C7-C8-C9-C10 44°; C9-C10-C11-C12 -150°  7.4
5          C1-C2-N4-C5 0°; C2-N4-C5-C6 -179°; C5-C6-C7-C8 -174°; C7-C8-C9-C10 47°; C9-C10-C11-C12 35°      14.9

**CN(C)[C@@H]1C[C@H](C(=O)O)C(=O)O1**

conformer  shape                                                                                  relative energy (kJ/mol)
1          C1-N2-C4-C5 -170°; C5-C6-C7-O8 27°; C6-C7-O9-H23 13°; hydrogen bond O9-H···O11 1.81 Å  0.0
2          C1-N2-C4-C5 -168°; C5-C6-C7-O8 -29°; C6-C7-O9-H23 176°                                 6.5
3          C1-N2-C4-C5 -61°; C5-C6-C7-O8 24°; C6-C7-O9-H23 9°; hydrogen bond O9-H···O11 1.99 Å    10.4
4          C1-N2-C4-C5 -168°; C5-C6-C7-O8 128°; C6-C7-O9-H23 -177°                                10.5
5          C1-N2-C4-C5 180°; C5-C6-C7-O8 29°; C6-C7-O9-H23 11°; hydrogen bond O9-H···O11 1.83 Å   11.1

**CCCNC(=O)NCC(=O)O**

conformer  shape                                                                                                                     relative energy (kJ/mol)
1          C1-C2-C3-N4 -63°; C2-C3-N4-C5 99°; C3-N4-C5-O6 6°; N4-C5-N7-C8 -178°; C5-N7-C8-C9 -75°; hydrogen bond O11-H···O6 1.74 Å   0.0
2          C1-C2-C3-N4 -180°; C2-C3-N4-C5 -167°; C3-N4-C5-O6 5°; N4-C5-N7-C8 179°; C5-N7-C8-C9 75°; hydrogen bond O11-H···O6 1.74 Å  1.7
3          C1-C2-C3-N4 -64°; C2-C3-N4-C5 -84°; C3-N4-C5-O6 7°; N4-C5-N7-C8 -169°; C5-N7-C8-C9 155°                                   1.9
4          C1-C2-C3-N4 -65°; C2-C3-N4-C5 152°; C3-N4-C5-O6 -10°; N4-C5-N7-C8 169°; C5-N7-C8-C9 -151°                                 3.2
5          C1-C2-C3-N4 -179°; C2-C3-N4-C5 83°; C3-N4-C5-O6 179°; N4-C5-N7-C8 176°; C5-N7-C8-C9 75°; hydrogen bond O11-H···O6 1.73 Å  3.3

**CSc1cc2ccc(C=O)cc2o1**

conformer  shape                                 relative energy (kJ/mol)
1          C1-S2-C3-C4 0°; C7-C8-C9-O10 -180°    0.0
2          C1-S2-C3-C4 136°; C7-C8-C9-O10 -180°  0.2
3          C1-S2-C3-C4 0°; C7-C8-C9-O10 0°       0.2